**Bonds broken and formed, calculated (gas phase, 298.15 K, bond dissociation enthalpies in kJ/mol, machine-learned potential, ±2 kJ/mol)**

CSC1(C(=O)O)CC1 + hydrogen sulfide, S → O=C(O)S + methylthiocyclopropane, CSC1CC1: ΔH 28.7 kJ/mol
  broken: C-C in CSC1(C(=O)O)CC1 393.2, S-H in hydrogen sulfide, S 380.5
  formed: C-S in O=C(O)S 326.6, C-H in methylthiocyclopropane, CSC1CC1 418.4

CSC1(C(C)(C)CC(C)(C)C)CC1 + hydrogen, [H][H] → neopentane, CC(C)(C)C + CSC1(C(C)C)CC1: ΔH -72.9 kJ/mol
  broken: C-C in CSC1(C(C)(C)CC(C)(C)C)CC1 319.2, H-H in hydrogen, [H][H] 435.4
  formed: C-H in neopentane, CC(C)(C)C 428.9, C-H in CSC1(C(C)C)CC1 398.6